**Computed geometry and vibrations (gas phase, Å, at the energy minimum)**

O=C(COC(F)(F)F)/N=C/CCO, C6H8F3NO3:

Harmonic vibrations (cm^-1): 8, 32, 39, 52, 90, 118, 165, 213, 239, 255, 270, 361, 399, 446, 500, 502, 578, 600, 620, 626, 673, 690, 788, 874, 882, 947, 956, 1000, 1044, 1092, 1108, 1120, 1196, 1218, 1234, 1261, 1268, 1314, 1342, 1393, 1395, 1398, 1415, 1434, 1451, 1485, 1511, 1700, 1770, 3025, 3029, 3063, 3072, 3085, 3110, 3150, 3797
Zero-point energy: 397.2 kJ/mol
Entropy at 298.15 K (vibrations below 60 cm^-1 counted as 60): 484.4 J/(mol K)
Rotational constants (GHz): 1.049, 0.529, 0.402

21
C6H8F3NO3
C 1.184 -0.786 -1.138
H -3.509 0.977 0.511
F 1.640 1.129 2.735
H -2.327 1.711 -1.509
C -2.510 0.588 0.327
F 3.142 -0.391 2.455
H 3.182 -0.129 -0.875
F 1.080 -0.865 2.131
C -0.826 0.233 -1.518
O 2.101 0.527 0.720
H -2.908 0.075 -1.728
H 2.691 -1.414 0.228
C -2.200 0.684 -1.158
N -0.059 -0.332 -0.669
C 2.373 -0.486 -0.245
H -0.485 0.398 -2.543
H -1.590 -1.039 0.747
O -2.504 -0.744 0.794
O 1.336 -1.439 -2.140
C 1.990 0.102 1.987
H -1.800 1.202 0.888

O=C(COC(F)(F)F)/N=C\CCO, C6H8F3NO3:

Harmonic vibrations (cm^-1): 39, 47, 58, 84, 106, 123, 153, 199, 258, 277, 339, 393, 444, 473, 488, 504, 521, 602, 629, 652, 681, 714, 813, 859, 870, 918, 957, 1008, 1050, 1115, 1120, 1134, 1182, 1219, 1232, 1261, 1276, 1321, 1333, 1349, 1382, 1394, 1427, 1455, 1488, 1490, 1531, 1725, 1733, 3020, 3059, 3077, 3093, 3114, 3130, 3154, 3719
Zero-point energy: 399.5 kJ/mol
Entropy at 298.15 K (vibrations below 60 cm^-1 counted as 60): 475.8 J/(mol K)
Rotational constants (GHz): 1.587, 0.449, 0.408

21
C6H8F3NO3
C -0.425 0.124 -1.446
C -0.654 -2.334 -1.650
H 1.594 0.920 2.153
C -0.608 2.068 2.003
F -1.136 0.880 1.664
O 1.861 -0.698 0.209
F -0.287 1.978 3.297
H -1.049 -3.214 -1.136
C -1.042 -1.093 -0.839
F -1.536 2.991 1.865
H -2.129 -0.993 -0.848
O 0.438 2.396 1.235
H -0.843 0.472 -2.388
O 0.734 -2.440 -1.857
H 1.204 -2.073 -1.097
H -0.719 -1.213 0.194
C 1.476 1.417 1.193
H -1.115 -2.293 -2.638
H 2.387 1.963 0.964
N 0.570 0.778 -0.997
C 1.279 0.365 0.119

F[N@@]1C[C@H]1c1ccc(Cl)cc1, C8H7ClFN:

Harmonic vibrations (cm^-1): 19, 66, 147, 168, 287, 312, 342, 402, 414, 477, 515, 563, 642, 655, 734, 752, 768, 841, 845, 848, 947, 967, 983, 1006, 1037, 1090, 1119, 1121, 1127, 1178, 1198, 1201, 1258, 1309, 1329, 1408, 1436, 1487, 1539, 1621, 1650, 3153, 3160, 3188, 3192, 3214, 3215, 3254
Zero-point energy: 348.0 kJ/mol
Entropy at 298.15 K (vibrations below 60 cm^-1 counted as 60): 404.8 J/(mol K)
Rotational constants (GHz): 2.860, 0.456, 0.440

18
C8H7ClFN
H -2.306 -1.428 0.476
C -0.818 -1.085 -1.100
C 1.484 1.882 0.916
H -2.830 -2.047 -1.172
H -0.339 2.496 1.856
C -0.633 0.838 0.511
C -2.033 -1.702 -0.532
H -0.724 -1.071 -2.178
C 2.101 1.011 0.026
N -0.798 -2.502 -0.623
C 0.121 1.808 1.163
H -1.695 0.779 0.700
Cl 2.432 3.078 1.730
H 3.163 1.086 -0.150
C -0.037 -0.048 -0.380
C 1.334 0.053 -0.620
H 1.807 -0.635 -1.308
F -0.229 -2.511 0.684

COc1ccc([C@@H]2N[C@H]2Cl)cc1, C9H10ClNO:

Harmonic vibrations (cm^-1): 37, 55, 101, 123, 182, 230, 269, 284, 341, 372, 423, 432, 502, 536, 560, 641, 717, 752, 770, 830, 833, 840, 872, 921, 962, 979, 1025, 1031, 1082, 1100, 1127, 1129, 1183, 1183, 1195, 1213, 1230, 1272, 1289, 1306, 1334, 1348, 1428, 1469, 1480, 1507, 1518, 1560, 1630, 1667, 3022, 3090, 3156, 3158, 3175, 3193, 3195, 3208, 3221, 3529
Zero-point energy: 459.5 kJ/mol
Entropy at 298.15 K (vibrations below 60 cm^-1 counted as 60): 437.3 J/(mol K)
Rotational constants (GHz): 2.862, 0.313, 0.297

22
C9H10ClNO
C 3.043 -2.165 1.323
C -0.651 0.794 -0.324
H 2.750 -1.840 2.323
N -3.088 1.202 0.222
C -3.106 0.753 -1.148
H 0.599 -1.720 1.578
H -1.507 -0.539 1.106
H 2.408 -2.997 1.012
Cl -4.171 1.551 -2.294
H -3.658 2.034 0.326
H 2.640 0.826 -1.195
C -0.602 -0.251 0.589
H 4.079 -2.487 1.335
H 0.511 1.996 -1.676
C 1.760 -0.523 0.209
C 1.723 0.532 -0.705
C 0.594 -0.914 0.860
O 2.977 -1.097 0.399
C 0.529 1.179 -0.966
C -1.923 1.485 -0.645
H -3.078 -0.314 -1.305
H -1.830 2.496 -1.023

CC(=O)C/C=C\C(=O)OCC(F)(F)F, C8H9F3O3:

Harmonic vibrations (cm^-1): 14, 26, 41, 50, 60, 87, 103, 107, 203, 236, 249, 294, 357, 384, 400, 444, 452, 531, 537, 581, 626, 648, 679, 734, 814, 854, 857, 863, 917, 963, 1009, 1011, 1065, 1077, 1093, 1188, 1197, 1210, 1222, 1227, 1247, 1321, 1345, 1348, 1400, 1418, 1436, 1454, 1474, 1486, 1488, 1695, 1780, 1785, 3039, 3046, 3079, 3103, 3116, 3166, 3170, 3181, 3214
Zero-point energy: 437.8 kJ/mol
Entropy at 298.15 K (vibrations below 60 cm^-1 counted as 60): 517.7 J/(mol K)
Rotational constants (GHz): 2.057, 0.225, 0.216

23
C8H9F3O3
F 3.483 -0.376 3.481
C -1.496 -0.324 -1.122
H -4.424 -0.085 -2.981
F 1.503 0.463 3.495
C 2.761 0.684 3.116
H -1.955 -0.083 -0.159
O 2.357 -0.159 0.917
C -0.448 -1.375 -0.959
H -0.668 -2.323 -1.434
H -3.146 1.149 -2.922
H 3.911 1.066 1.376
C -3.623 0.332 -2.380
F 3.219 1.742 3.792
C 0.709 -1.249 -0.298
C 2.862 0.952 1.632
C 1.112 -0.011 0.382
H 1.404 -2.074 -0.245
H -4.022 0.750 -1.456
O 0.473 1.007 0.468
C -2.599 -0.730 -2.080
H -1.064 0.623 -1.451
H 2.303 1.854 1.402
O -2.653 -1.833 -2.576

CC(=O)Nc1cc(CN)[nH]n1, C6H10N4O:

Harmonic vibrations (cm^-1): 24, 53, 66, 94, 126, 179, 242, 280, 327, 369, 381, 485, 516, 562, 584, 628, 670, 707, 711, 812, 823, 870, 975, 994, 1006, 1022, 1039, 1058, 1077, 1161, 1184, 1195, 1258, 1291, 1333, 1393, 1406, 1438, 1478, 1492, 1502, 1514, 1528, 1578, 1630, 1662, 1756, 3024, 3058, 3071, 3136, 3159, 3304, 3509, 3598, 3645, 3680
Zero-point energy: 452.5 kJ/mol
Entropy at 298.15 K (vibrations below 60 cm^-1 counted as 60): 440.7 J/(mol K)
Rotational constants (GHz): 3.564, 0.517, 0.459

21
C6H10N4O
H -0.965 2.038 -2.790
H -3.177 2.657 -2.606
H 0.940 1.350 0.067
C 0.183 0.649 -0.224
H -1.051 2.943 -1.286
N 0.918 -1.477 0.950
C -0.917 0.848 -1.035
H 3.796 -1.968 2.307
N -1.568 -0.329 -1.102
C 2.724 -2.067 2.449
N -2.857 1.961 -1.947
H -2.434 -0.494 -1.582
H -3.313 2.158 -1.065
H 2.417 -3.084 2.216
N -0.980 -1.305 -0.383
C 2.031 -1.029 1.601
H 2.503 -1.862 3.495
O 2.428 0.118 1.527
C 0.084 -0.708 0.141
H 0.642 -2.437 1.057
C -1.404 2.040 -1.791